Calculated positions (Å), a relaxed molecule. Atoms in the order of the SMILES, hydrogens last

**N#Cc1ccc(CC(=C=O)c2ccncc2)cc1**

Positions:
N1 5.317 0.512 2.558
C2 4.274 0.692 2.087
C3 2.983 0.916 1.504
C4 2.854 1.754 0.396
C5 1.603 1.961 -0.163
C6 0.469 1.346 0.368
C7 -0.884 1.625 -0.250
C8 -1.880 0.500 -0.115
C9 -2.957 0.709 0.626
O10 -3.901 0.898 1.273
C11 -1.707 -0.796 -0.779
C12 -0.602 -1.036 -1.595
C13 -0.476 -2.274 -2.216
N14 -1.350 -3.273 -2.087
C15 -2.405 -3.035 -1.300
C16 -2.626 -1.840 -0.636
C17 0.611 0.509 1.472
C18 1.857 0.291 2.041
H19 3.730 2.231 -0.020
H20 1.505 2.607 -1.027
H21 -0.750 1.857 -1.309
H22 -1.298 2.527 0.206
H23 0.161 -0.287 -1.748
H24 0.379 -2.470 -2.851
H25 -3.111 -3.848 -1.195
H26 -3.507 -1.731 -0.017
H27 -0.258 0.014 1.882
H28 1.965 -0.362 2.895

Angles: N1–C2–C3 180°, C2–C3–C4 120°, C2–C3–C18 120°, C4–C3–C18 120°, C3–C4–C5 120°, C4–C5–C6 121°, C5–C6–C7 119°, C5–C6–C17 119°, C7–C6–C17 122°, C6–C7–C8 115°, C7–C8–C9 118°, C7–C8–C11 123°, C9–C8–C11 119°, C8–C9–O10 180°, C8–C11–C12 121°, C8–C11–C16 122°, C12–C11–C16 117°, C11–C12–C13 119°, C12–C13–N14 124°, C13–N14–C15 116°, N14–C15–C16 124°, C11–C16–C15 119°, C6–C17–C18 121°, C3–C18–C17 120°